**Isomers, computed (gas phase, 298.15 K)**

C14H15NO (±1.1 kJ/mol):

| isomer | ΔH relative to the lowest isomer listed (kJ/mol) |
| --- | --- |
| CC(C)CC(=O)/C=C/c1ccc(C#N)cc1 | 0.0 |
| CC(C)CC(=O)/C=C\c1ccc(C#N)cc1 | 16.9 |

C12H9FN2O4S (±4 kJ/mol):

| isomer | ΔH relative to the lowest isomer listed (kJ/mol) |
| --- | --- |
| NS(=O)(=O)c1c(F)cccc1C(=O)Oc1cccnc1 | 0.0 |
| O=[N+]([O-])c1cccc(F)c1NS(=O)(=O)c1ccccc1 | 256.9 |

C12H13FO (±1 kJ/mol):

| isomer | ΔH relative to the lowest isomer listed (kJ/mol) |
| --- | --- |
| C=C(C)CO/C=C\c1ccc(F)cc1 | 0.0 |
| C=C(C)CO/C=C/c1ccc(F)cc1 | 3.2 |

C9H15F3N2O3 (±1.1 kJ/mol):

| isomer | ΔH relative to the lowest isomer listed (kJ/mol) |
| --- | --- |
| NC[C@@H]1C[C@@H](CO)N(C(F)(F)F)[C@@H](C=O)[C@H]1O | 0.0 |
| NC[C@@H]1C[C@@H](CO)N(C(F)(F)F)[C@H](C=O)[C@H]1O | 1.8 |
| NC[C@@H]1C[C@@H](CO)N(C(F)(F)F)[C@H](C=O)[C@@H]1O | 11.5 |
| NC[C@@H]1C[C@@H](CO)N(C(F)(F)F)[C@@H](C=O)[C@@H]1O | 14.7 |